Relaxed molecules, computed positions (Å). Atoms in the order of the SMILES, hydrogens last

**CC(C)(C)CC(=O)C(=O)Cc1ccc(Cl)cc1**

Double bonds: C6=O7, C8=O9
Aromatic bonds: C11:C12, C11:C17, C12:C13, C13:C14, C14:C16, C16:C17

Angles: C1–C2–C3 109°, C1–C2–C4 110°, C1–C2–C5 111°, C3–C2–C4 109°, C3–C2–C5 107°, C4–C2–C5 110°, C2–C5–C6 113°, C5–C6–O7 124°, C5–C6–C8 118°, O7–C6–C8 118°, C6–C8–O9 120°, C6–C8–C10 116°, O9–C8–C10 124°, C8–C10–C11 108°, C10–C11–C12 121°, C10–C11–C17 120°, C12–C11–C17 119°, C11–C12–C13 121°, C12–C13–C14 119°, C13–C14–Cl15 120°, C13–C14–C16 121°, Cl15–C14–C16 119°, C14–C16–C17 119°, C11–C17–C16 121°

34
CC(C)(C)CC(=O)C(=O)Cc1ccc(Cl)cc1
C -0.866 0.899 -1.108
C -0.276 -0.082 -2.122
C -0.886 0.185 -3.495
C 1.237 0.105 -2.193
C -0.621 -1.543 -1.746
C -0.138 -1.924 -0.379
O 0.964 -2.377 -0.150
C -1.113 -1.752 0.804
O -2.302 -1.666 0.602
C -0.490 -1.697 2.181
C 0.131 -0.333 2.366
C 1.474 -0.107 2.068
C 2.021 1.166 2.173
C 1.213 2.220 2.577
Cl 1.886 3.809 2.708
C -0.127 2.020 2.880
C -0.661 0.742 2.770
H -0.388 0.809 -0.131
H -1.937 0.739 -0.981
H -0.710 1.922 -1.452
H -0.491 -0.508 -4.239
H -1.972 0.077 -3.467
H -0.655 1.199 -3.821
H 1.470 1.127 -2.497
H 1.682 -0.578 -2.918
H 1.710 -0.075 -1.227
H -0.145 -2.214 -2.461
H -1.703 -1.673 -1.786
H -1.282 -1.867 2.907
H 0.269 -2.470 2.264
H 2.092 -0.931 1.740
H 3.061 1.342 1.943
H -0.739 2.853 3.195
H -1.708 0.581 2.995

**CC(=O)/C=C/C=C/C=C\C1CCC1**

Double bonds: C2=O3, C4=C5, C6=C7, C8=C9

Angles: C1–C2–O3 121°, C1–C2–C4 119°, O3–C2–C4 120°, C2–C4–C5 124°, C4–C5–C6 124°, C5–C6–C7 123°, C6–C7–C8 123°, C7–C8–C9 126°, C8–C9–C10 128°, C9–C10–C11 118°, C9–C10–C13 118°, C11–C10–C13 87°, C10–C11–C12 88°, C11–C12–C13 88°, C10–C13–C12 88°

29
CC(=O)/C=C/C=C/C=C\C1CCC1
C 3.602 -3.738 -0.067
C 4.413 -2.593 -0.623
O 5.579 -2.747 -0.942
C 3.780 -1.271 -0.778
C 2.499 -1.000 -0.466
C 1.892 0.300 -0.622
C 0.606 0.554 -0.305
C -0.002 1.857 -0.455
C -1.280 2.173 -0.171
C -2.341 1.273 0.343
C -3.700 1.240 -0.404
C -4.402 1.123 0.964
C -3.130 1.712 1.605
H 2.735 -3.937 -0.697
H 4.231 -4.620 -0.024
H 3.238 -3.500 0.931
H 4.429 -0.500 -1.175
H 1.865 -1.786 -0.071
H 2.515 1.098 -1.013
H 0.001 -0.258 0.083
H 0.647 2.640 -0.830
H -1.589 3.201 -0.334
H -1.979 0.255 0.481
H -3.900 2.207 -0.867
H -3.852 0.454 -1.140
H -4.540 0.080 1.249
H -5.339 1.655 1.105
H -2.798 1.327 2.566
H -3.184 2.801 1.657

**C=CNC(=O)Nc1ccc(Cl)cc1**

Double bonds: C1=C2, C4=O5
Aromatic bonds: C7:C8, C7:C13, C8:C9, C9:C10, C10:C12, C12:C13

Angles: C1–C2–N3 124°, C2–N3–C4 122°, N3–C4–O5 123°, N3–C4–N6 113°, O5–C4–N6 125°, C4–N6–C7 128°, N6–C7–C8 117°, N6–C7–C13 124°, C8–C7–C13 119°, C7–C8–C9 121°, C8–C9–C10 119°, C9–C10–Cl11 120°, C9–C10–C12 120°, Cl11–C10–C12 120°, C10–C12–C13 121°, C7–C13–C12 119°

22
C=CNC(=O)Nc1ccc(Cl)cc1
C 0.071 0.818 -4.825
C 0.589 0.601 -3.617
N -0.173 0.421 -2.466
C 0.414 0.198 -1.238
O 1.617 0.146 -1.089
N -0.507 0.044 -0.228
C -0.257 -0.187 1.133
C -1.370 -0.308 1.968
C -1.221 -0.541 3.326
C 0.057 -0.653 3.857
Cl 0.258 -0.945 5.552
C 1.170 -0.533 3.041
C 1.024 -0.300 1.678
H -0.996 0.868 -4.995
H 0.726 0.948 -5.671
H 1.650 0.547 -3.430
H -1.173 0.456 -2.549
H -1.479 0.107 -0.475
H -2.366 -0.220 1.553
H -2.083 -0.633 3.967
H 2.159 -0.623 3.467
H 1.887 -0.208 1.042